# Bonds broken and formed (computed, isolated molecules, 298.15 K, bond dissociation enthalpies in kJ/mol, ±2 kJ/mol)

COC(=O)C1C=C1C(F)(F)F + CCl (chloromethane) → COC(C)=O (methyl acetate) + FC(F)(F)C1=CC1Cl: ΔH -8.3 kJ/mol
  broken: C-C in COC(=O)C1C=C1C(F)(F)F 402.5, C-Cl in CCl (chloromethane) 349.7
  formed: C-C in COC(C)=O (methyl acetate) 395.3, C-Cl in FC(F)(F)C1=CC1Cl 365.2